Calculated geometry (gas phase, Å, at the energy minimum):

36
C13H18N4O
H 2.0650 -3.1142 0.7981
C -0.8545 1.2868 -0.4330
C -1.2054 0.6128 -2.7616
H 0.6310 -1.2801 0.9639
H -0.6687 1.0908 -3.5785
C 3.8248 -0.2810 1.2742
H 6.1265 -2.5590 1.0742
N 5.0476 -0.8178 1.2600
C 0.9492 0.6878 1.1526
H -2.7150 -0.7798 -0.9135
H -2.1691 2.5470 -2.5186
C -2.3537 1.3450 -0.7441
C -2.7165 -0.2454 1.1562
H -1.5802 -0.3353 -3.1440
H -0.4316 2.2871 -0.5492
C -3.0412 0.0585 -0.2936
C -0.5569 0.8465 1.0044
H -0.3375 -0.6630 -1.2229
H 0.7544 0.6075 -1.7471
H -3.3230 1.2326 -2.7032
C 2.9054 -2.4408 0.9327
N 1.3726 -0.6090 1.1132
C 2.6885 -1.0751 1.1088
H -3.1121 0.5616 1.7900
H 3.7422 0.7843 1.4144
H -2.8247 2.1925 -0.2396
H -4.1210 0.1534 -0.4184
N 4.1175 -2.9815 0.9186
O 1.6825 1.6526 1.2547
H -3.1861 -1.1761 1.4719
H -0.8386 1.6690 1.6741
C -2.3633 1.5047 -2.2632
C 5.1334 -2.1323 1.0843
H -1.0845 -0.6194 2.2958
C -0.2897 0.3796 -1.5376
N -1.2674 -0.3903 1.3258
SMILES: O=C(Nc1cncnc1)[C@@H]1NCC[C@@H]2CCC[C@@H]21

36
C13H18N4O
O 0.7665 -0.5363 1.4695
C 0.8989 3.8236 4.1423
N 0.9540 2.5067 4.3132
H -1.4263 -1.2149 -0.0649
C -1.1926 -1.4426 -1.1122
C 0.8587 0.2655 0.5600
H 1.6125 -3.2249 -1.0986
H -0.8378 -3.8731 0.3966
N 0.3678 0.9481 -1.7379
H -1.6042 -0.6315 -3.0529
H 1.0096 0.6783 3.3420
H 0.8402 4.2219 0.9328
H 2.0238 -0.1517 -1.1412
H 0.6734 0.8308 -2.6954
H 0.8867 4.4310 5.0364
H -2.8569 -0.2662 -1.8685
H 0.5111 -1.5979 -2.3433
C 0.9676 1.7473 3.2147
C 0.9520 -0.1294 -0.9213
N 0.8579 4.4740 2.9779
C -0.4897 -3.6825 -0.6178
H -1.4776 -3.0805 -2.4636
H 0.9293 2.1384 -0.1285
C 0.8719 3.7127 1.8907
H -1.4375 1.7493 -2.3783
C 0.7692 -2.7741 -0.5761
H -0.2871 -4.6488 -1.0752
C -1.5620 -2.8929 -1.3894
C 0.3248 -1.4760 -1.2673
H -1.3916 1.2863 -0.6870
H -2.5764 -3.1495 -1.0869
C -1.7778 -0.3648 -2.0050
H 1.0703 -2.5834 0.4483
C -1.1019 0.9711 -1.6936
N 0.9465 1.6158 0.7385
C 0.9264 2.3202 1.9420
SMILES: O=C(Nc1cncnc1)[C@@H]1NCC[C@H]2CCC[C@@H]21

31
C10H19NO
H -0.4945 1.4048 -1.9309
C -1.4980 -1.5879 0.4146
H 2.2952 0.8561 -0.7380
C -2.0999 0.1732 -1.1769
H -0.8637 0.8980 1.2783
C -0.0479 -1.3990 0.0248
H 2.8214 -0.4577 1.1840
H 0.8710 3.1046 2.0940
H -1.6997 -2.6352 0.6425
H -0.4037 -0.2895 -2.3994
C 0.1958 2.5003 0.3742
C 1.7662 -0.0962 -0.7030
H -2.3761 0.9045 -0.4028
H 1.1003 2.6784 -0.2156
H 3.0240 -1.7373 0.0128
C 0.2711 0.0470 -0.3944
H 0.8333 -1.3888 2.0039
C 1.0644 -1.7551 1.0023
N -2.3117 -1.2070 -0.7415
H -3.2906 -1.3522 -0.5390
H -0.6553 2.7976 -0.2347
H -1.7325 -1.0054 1.3168
H 1.2153 -2.8308 1.0797
C 0.0919 1.0372 0.7731
H 1.8840 -0.5702 -1.6795
H 0.0996 -2.0016 -0.8792
C 2.3028 -1.0278 0.4144
H -2.7465 0.3544 -2.0351
C -0.6400 0.3844 -1.5726
H 0.8641 0.8400 1.5229
O 0.1599 3.3614 1.5043
SMILES: OCC[C@@]12CCC[C@H]1CNCC2

43
C17H23NO2
H -2.4416 -5.4660 -3.2202
H 3.4393 2.3103 -0.3908
C 0.0320 -2.6795 1.2760
H 0.5482 -0.0535 0.0177
H 0.6099 -2.8980 -0.7186
H 1.9983 1.7866 -1.2249
N -3.5678 -5.1939 -1.5239
O 0.4712 -0.2099 3.2026
C 1.7151 3.4831 0.1061
H -2.6228 -3.5458 1.2520
C -2.5219 -3.9609 0.2596
H -1.2334 1.0166 1.4325
H 1.9861 -1.8974 0.9298
H -0.7163 -2.8678 2.0374
C -3.5828 -4.6566 -0.2987
C 0.7988 -0.4986 2.0730
H 1.6677 -2.3613 2.6214
O 0.7062 5.3593 -1.9860
C 0.1116 4.0951 -1.7378
C 2.1904 1.0745 0.8095
H 0.2335 6.0155 -1.4710
C -0.1667 -3.0842 0.0169
H 2.4793 1.4964 1.7766
H -0.4537 -4.2546 -2.3856
C 2.3679 2.1494 -0.2613
H -1.6547 2.6690 -0.1227
H 2.8817 0.2517 0.6086
H 2.2599 4.3026 -0.3640
C -1.3476 -3.7980 -0.4798
C -2.4474 -5.0312 -2.2289
H -0.0715 2.1900 1.9873
C -0.3242 1.5459 1.1433
H 1.8182 3.6267 1.1840
C -0.6050 2.3688 -0.1145
H 0.6261 3.3958 -2.3988
C 0.2437 3.6305 -0.2927
H -0.1883 4.4160 0.3387
C 0.7715 0.5021 0.9363
C -1.3307 -4.3506 -1.7596
H -0.4777 1.7226 -0.9902
H -4.4985 -4.7877 0.2631
C 1.2403 -1.9151 1.7247
H -0.9443 4.1023 -2.0272
SMILES: O=C(C/C=C/c1ccncc1)[C@@H]1CCC[C@@H](CO)CC1

43
C17H23NO2
H 1.3295 1.9800 1.8979
H 0.6836 2.1678 -3.6300
C -2.0858 -2.5418 0.4481
H -1.5137 -0.4454 4.0688
C 0.4011 2.4904 -2.6230
H 1.2935 0.0851 -2.9234
C -1.3913 -0.9075 3.0967
C -2.7277 -0.3514 -0.2168
H -2.9465 -0.1203 -2.3400
N -2.3826 -2.0450 -1.8879
H -2.9894 0.6754 0.0019
H 2.6121 1.4367 0.8537
H -0.0924 -2.2485 2.0262
C 0.9911 0.0191 1.1123
C -2.3829 -0.7545 2.2093
C -0.0553 -1.5532 2.8602
H -0.0429 0.0089 0.7547
H 3.1095 0.0166 -1.0180
C -2.7018 -0.7976 -1.5314
C 0.9531 -0.4492 2.5524
H -1.8540 -3.9050 -1.1934
H -0.2298 2.0853 -0.0743
H 0.1401 -0.1143 -1.6270
H -0.6513 2.2388 -2.4791
C 0.8564 2.1912 -0.1821
C 1.5258 1.4431 0.9696
C 1.1492 0.2467 -1.8523
H 2.6600 -1.3336 0.8598
H 1.1440 -1.9277 0.2030
C 1.7681 -1.0364 0.3019
C 2.1935 -0.5734 -1.0917
H -3.2454 -0.1710 2.5105
H -1.8655 -3.2879 1.1984
H 1.0630 3.2577 -0.0922
H 2.4533 -1.4612 -1.6700
C -2.3935 -1.2318 0.8139
C 1.2456 1.7522 -1.5915
C -2.0917 -2.8913 -0.8970
H 0.2772 -2.0745 3.7554
H 1.3702 4.1710 -2.7188
O 1.6578 0.0158 3.4193
H 2.2941 2.0365 -1.7581
O 0.4717 3.9042 -2.5161
SMILES: O=C(C/C=C\c1ccncc1)[C@@H]1CCC[C@@H](CO)CC1